Acidities (calculated, isolated molecules, 298.15 K, from a machine-learned potential, ±2 kJ/mol)

N#CCNC(=O)CCN

ion formed	atom	deprotonation enthalpy (kJ/mol)
N#CC[N-]C(=O)CCN	N	1439
N#C[CH-]NC(=O)CCN	C	1506
N#CCNC(=O)[CH-]CN	C	1518

CSCOC(=O)C(O)F

ion formed	atom	deprotonation enthalpy (kJ/mol)
CSCOC(=O)C([O-])F	O	1428
CSCOC(=O)[C-](O)F	C	1554

C=Cc1ccncc1S

ion formed	atom	deprotonation enthalpy (kJ/mol)
C=Cc1ccncc1[S-]	S	1388

CS(=O)(=O)CC(=N)O

ion formed	atom	deprotonation enthalpy (kJ/mol)
CS(=O)(=O)CC(=N)[O-]	O	1396
CS(=O)(=O)[CH-]C(=N)O	C	1434
[CH2-]S(=O)(=O)CC(=N)O	C	1485

Oc1cnc(F)cn1

ion formed	atom	deprotonation enthalpy (kJ/mol)
[O-]c1cnc(F)cn1	O	1412

FC(F)C1CNCOC1

ion formed	atom	deprotonation enthalpy (kJ/mol)
FC(F)C1C[N-]COC1	N	1564